Computed electron affinities of radicals (isolated molecules, 298.15 K, machine-learned potential, ±0.5 kcal/mol)

| radical | anion | electron affinity (kcal/mol) |
| --- | --- | --- |
| [NH]CC=C(C1CC1)C1CO1 | [NH-]CC=C(C1CC1)C1CO1 | 25.7 |
| [O]C(=O)CCCCCCl | O=C([O-])CCCCCCl | 82.5 |
| O=C(O)[CH]CCCCCl | O=C(O)[CH-]CCCCCl | 47.5 |